Reaction enthalpies from bond strengths (calculated, gas phase, 298.15 K, bond dissociation enthalpies in kJ/mol, ±3 kJ/mol)

CCCOc1cccc(C(C)(C)C)c1 + BrBr -> Br + CC(C)(C)c1cccc(OCCCBr)c1; broken H-C in CCCOc1cccc(C(C)(C)C)c1 425.6, Br-Br in BrBr 192.5; formed H-Br in Br 364.7, C-Br in CC(C)(C)c1cccc(OCCCBr)c1 300.3; ΔH 618.1 - 665.0 = -46.9 kJ/mol

CCCOc1cccc(C(C)C)c1 + F -> CC(C)c1cccc(OCF)c1 + CC; broken C-C in CCCOc1cccc(C(C)C)c1 366.8, F-H in F 570.3; formed C-F in CC(C)c1cccc(OCF)c1 483.3, C-H in CC 422.8; ΔH 937.1 - 906.1 = 31.0 kJ/mol